**Isomers (computed, isolated molecules, 298.15 K)**

C11H18OS (±0.2 kcal/mol):

isomer: ΔH relative to the lowest isomer listed (kcal/mol)
- C1C[C@H]2C[C@@H]3CC[C@H]3C[C@@H]2SCO1: 8.7
- C1C[C@H]2C[C@H]3CC[C@@H]3C[C@@H]2SCO1: 5.7
- C1C[C@H]2C[C@H]3CC[C@H]3C[C@H]2SCO1: 0.8
- C1C[C@H]2C[C@H]3CC[C@H]3C[C@@H]2SCO1: 0.0

C4H5N5O2 (±0.2 kcal/mol):

- O=C(C/C=N/O)n1ncnn1: 0.7
- O=C(C/C=N\O)n1ncnn1: 0.0

C11H22N2O2 (±0.7 kcal/mol):

- CC(C)[C@]1(N(O)/C=N/O)CCC[C@H](C)C1: 67.2
- CC(C)OC(=O)[C@H]1CNCN(C(C)C)C1: 0.0

C8H15FO (±0.2 kcal/mol):

- CC(C)(C)[C@H](F)C[C@H]1CO1: 0.7
- CC(C)(C)[C@H](F)C[C@@H]1CO1: 0.0

C18H34N4 (±0.9 kcal/mol):

- CN1CC[C@H]2N[C@H]3CCCC[C@H]3[C@@H]2[C@H](CN[C@@H]2CCCN2)C1: 6.7
- C1CCN(CCN2CC[C@H]3CCCN[C@]34NCCC[C@@H]24)CC1: 0.0

C7H11NO3 (±0.2 kcal/mol):

- CC(C)[C@H]1C(=O)NC(=O)[C@H]1O: 1.1
- CC(C)[C@H]1C(=O)NC(=O)[C@@H]1O: 0.0